**Calculated conformers of C#CC/N=C\C(C)=O (gas phase, atoms numbered as in the SMILES, hydrogens last, ±0.004 eV)**

conformer: shape | ΔE (eV)
- 1: C2-C3-N4-C5 -171°; N4-C5-C6-C7 170° | 0.000
- 2: C2-C3-N4-C5 60°; N4-C5-C6-C7 -131° | 0.009
- 3: C2-C3-N4-C5 86°; N4-C5-C6-C7 172° | 0.031